Computed bond dissociation enthalpy by substituent (gas phase, 298.15 K, ±0.6 kcal/mol)

substituent: molecule; product; bond dissociation enthalpy (kcal/mol)
methyl: CC(Cc1ccccc1)NC(=O)c1ccccc1; CC(Cc1ccccc1)[N]C(=O)c1ccccc1 + [H]; 106.8
chloro: O=C(NC(Cl)Cc1ccccc1)c1ccccc1; O=C([N]C(Cl)Cc1ccccc1)c1ccccc1 + [H]; 107.2
amino: NC(Cc1ccccc1)NC(=O)c1ccccc1; NC(Cc1ccccc1)[N]C(=O)c1ccccc1 + [H]; 105.5
bromo: O=C(NC(Br)Cc1ccccc1)c1ccccc1; O=C([N]C(Br)Cc1ccccc1)c1ccccc1 + [H]; 107.5
mercapto: O=C(NC(S)Cc1ccccc1)c1ccccc1; O=C([N]C(S)Cc1ccccc1)c1ccccc1 + [H]; 104.8

benzyl: C#CC1CC(=O)N(Cc2ccccc2)C1; C#CC1[CH]N(Cc2ccccc2)C(=O)C1 + [H]; 94.3
ethyl: C#CC1CC(=O)N(CC)C1; C#CC1[CH]N(CC)C(=O)C1 + [H]; 93.3
aminomethyl: C#CC1CC(=O)N(CN)C1; C#CC1[CH]N(CN)C(=O)C1 + [H]; 93.7
hydroxymethyl: C#CC1CC(=O)N(CO)C1; C#CC1[CH]N(CO)C(=O)C1 + [H]; 94.7
vinyl: C#CC1CC(=O)N(C=C)C1; C#CC1[CH]N(C=C)C(=O)C1 + [H]; 95.0

dimethylphosphino: CP(C)C[SiH2]CF; CP(C)[CH][SiH2]CF + [H]; 92.5
4-pyridyl: FC[SiH2]Cc1ccncc1; FC[SiH2][CH]c1ccncc1 + [H]; 91.1
benzyl: FC[SiH2]CCc1ccccc1; FC[SiH2][CH]Cc1ccccc1 + [H]; 97.2
cyano: N#CC[SiH2]CF; N#C[CH][SiH2]CF + [H]; 93.8
2-oxopropyl: CC(=O)CC[SiH2]CF; CC(=O)C[CH][SiH2]CF + [H]; 97.8